Computed reaction enthalpies from bond strengths (isolated molecules, 298.15 K, bond dissociation enthalpies in kJ/mol, from a machine-learned potential, ±2 kJ/mol):

CC(C)(C)C1CCC(=O)C(Br)C1 + ClCl (chlorine) → O=C1CCC(Cl)CC1Br + CC(C)(C)Cl
Broken: C-C in CC(C)(C)C1CCC(=O)C(Br)C1 352.1, Cl-Cl in ClCl (chlorine) 242.0
Formed: C-Cl in O=C1CCC(Cl)CC1Br 355.7, C-Cl in CC(C)(C)Cl 357.3
ΔH = 594.1 - 713.0 = -118.9 kJ/mol

CC(C)(C)C1CCC(=O)C(CN)C1 + O (water) → NCC1CC(O)CCC1=O + CC(C)C (isobutane)
Broken: C-C in CC(C)(C)C1CCC(=O)C(CN)C1 349.3, O-H in O (water) 496.4
Formed: C-O in NCC1CC(O)CCC1=O 402.0, C-H in CC(C)C (isobutane) 404.9
ΔH = 845.7 - 806.9 = 38.8 kJ/mol